**Bond strengths (computed, gas phase, 298.15 K, some bonds left out, ±0.4 kcal/mol)**

O=C(O)CNCF

bond: radicals formed | bond dissociation enthalpy (kcal/mol)
- C-F: [CH2]NCC(=O)O + [F] (fluorine atom) | 112.0
- C-O: O=[C]CNCF + [OH] (hydroxyl radical) | 109.8
- N-H: O=C(O)C[N]CF + [H] (hydrogen atom) | 101.1
- C-H: O=C(O)CN[CH]F + [H] (hydrogen atom) | 98.7
- C-N: [NH]CC(=O)O + [CH2]F | 91.7
- C-C: O=[C]O + [CH2]NCF | 86.3
- C-H: O=C(O)[CH]NCF + [H] (hydrogen atom) | 82.1
- C-N: [CH2]C(=O)O + [NH]CF | 81.5

O=C(O)CNCl

- O-H: [O]C(=O)CNCl + [H] (hydrogen atom) | 111.3
- C-O: O=[C]CNCl + [OH] (hydroxyl radical) | 109.8
- N-H: O=C(O)C[N]Cl + [H] (hydrogen atom) | 91.1
- C-H: O=C(O)[CH]NCl + [H] (hydrogen atom) | 84.8
- C-N: [CH2]C(=O)O + [NH]Cl | 70.8
- Cl-N: [NH]CC(=O)O + [Cl] (chlorine atom) | 58.9

O=C(O)CNF

- C-O: O=[C]CNF + [OH] (hydroxyl radical) | 110.2
- N-H: O=C(O)C[N]F + [H] (hydrogen atom) | 89.8
- C-H: O=C(O)[CH]NF + [H] (hydrogen atom) | 87.3
- C-N: [CH2]C(=O)O + [NH]F | 72.3
- F-N: [NH]CC(=O)O + [F] (fluorine atom) | 69.8

O=C(O)CNS

- C-O: O=[C]CNS + [OH] (hydroxyl radical) | 109.3
- N-H: O=C(O)C[N]S + [H] (hydrogen atom) | 87.2
- C-C: O=[C]O + [CH2]NS | 86.9
- C-H: O=C(O)[CH]NS + [H] (hydrogen atom) | 83.1
- S-H: O=C(O)CN[S] + [H] (hydrogen atom) | 72.0
- C-N: [CH2]C(=O)O + [NH]S | 65.5
- N-S: [NH]CC(=O)O + [SH] (sulfanyl radical) | 64.9

O=C(O)CN[N+](=O)[O-]

- O-H: [O]C(=O)CN[N+](=O)[O-] + [H] (hydrogen atom) | 112.3
- C-O: O=[C]CN[N+](=O)[O-] + [OH] (hydroxyl radical) | 110.3
- N-H: O=C(O)C[N][N+](=O)[O-] + [H] (hydrogen atom) | 104.6
- C-H: O=C(O)[CH]N[N+](=O)[O-] + [H] (hydrogen atom) | 86.5
- C-N: [CH2]C(=O)O + [NH][N+](=O)[O-] | 85.6
- C-C: O=[C]O + [CH2]N[N+](=O)[O-] | 85.5
- N-N: [NH]CC(=O)O + O=[N+][O-] | 49.4

O=CNCC(=O)O

- O-H: [O]C(=O)CNC=O + [H] (hydrogen atom) | 112.1
- N-H: O=C[N]CC(=O)O + [H] (hydrogen atom) | 111.3
- C-O: O=[C]CNC=O + [OH] (hydroxyl radical) | 111.1
- C-N: [CH]=O (formyl radical) + [NH]CC(=O)O | 97.7
- C-H: O=[C]NCC(=O)O + [H] (hydrogen atom) | 95.0
- C-N: [NH]C=O + [CH2]C(=O)O | 93.2
- C-C: [CH2]NC=O + O=[C]O | 86.0
- C-H: O=CN[CH]C(=O)O + [H] (hydrogen atom) | 84.3

C#CC(N)C(=O)O

- C-H: [C]#CC(N)C(=O)O + [H] (hydrogen atom) | 133.2
- C-O: C#CC(N)[C]=O + [OH] (hydroxyl radical) | 108.7
- N-H: C#CC([NH])C(=O)O + [H] (hydrogen atom) | 103.0
- C-C: [C]#C + N[CH]C(=O)O | 100.7
- C-C: C#C[CH]N + O=[C]O | 71.3
- C-H: C#C[C](N)C(=O)O + [H] (hydrogen atom) | 71.0
- C-N: C#C[CH]C(=O)O + [NH2] (amino radical) | 70.0

C=CCC(N)C(=O)O

- C-H: [CH]=CCC(N)C(=O)O + [H] (hydrogen atom) | 111.8
- C-O: C=CCC(N)[C]=O + [OH] (hydroxyl radical) | 109.1
- C-H: C=[C]CC(N)C(=O)O + [H] (hydrogen atom) | 108.6
- C-C: [CH]=C (vinyl radical) + [CH2]C(N)C(=O)O | 102.3
- N-H: C=CCC([NH])C(=O)O + [H] (hydrogen atom) | 102.2
- C-H: C=C[CH]C(N)C(=O)O + [H] (hydrogen atom) | 88.4
- C-C: C=CC[CH]N + O=[C]O | 85.8
- C-N: C=CC[CH]C(=O)O + [NH2] (amino radical) | 81.8
- C-H: C=CC[C](N)C(=O)O + [H] (hydrogen atom) | 79.1
- C-C: [CH2]C=C (allyl radical) + N[CH]C(=O)O | 56.7